Calculated heats of reaction (isolated molecules, 298.15 K, machine-learned potential, ±3 kJ/mol)

reaction: type | ΔH (kJ/mol) | ΔG (kJ/mol)
- CSc1cccc(C#N)c1 + ClCl -> CSc1cc(C#N)ccc1Cl + Cl: chlorination of the aromatic ring | -110.9 | -109.3
- CSc1cccc(C#N)c1 + OO -> CS(=O)c1cccc(C#N)c1 + O: oxidation of the sulfur atom with hydrogen peroxide | -206.8 | -200.9